# Computed reaction energies (isolated molecules, 298.15 K, ±0.5 to 1.2 kcal/mol)

reaction,type,ΔH (kcal/mol)
Cc1c[nH]c(-c2ccccc2)n1 + O[N+](=O)[O-] (nitric acid) → Cc1c[nH]c(-c2ccc([N+](=O)[O-])cc2)n1 + O (water),nitration of the aromatic ring with nitric acid,-30.7
Cc1c[nH]c(-c2ccccc2)n1 + O[N+](=O)[O-] (nitric acid) → Cc1nc(-c2ccccc2)[nH]c1[N+](=O)[O-] + O (water),nitration of the aromatic ring with nitric acid,-30.4
CC(=O)CC(=O)NCF + C#N (hydrogen cyanide) → CC(O)(C#N)CC(=O)NCF,addition of hydrogen cyanide to the carbonyl group,-10.2
CC(=O)CC(=O)NCF + CN (methylamine) → CN=C(C)CC(=O)NCF + O (water),imine formation with methylamine,-1.0
C[Si](C)(CCl)c1cc(NO)c2ccccc2c1 + ClCl (chlorine) → C[Si](C)(CCl)c1cc(NO)c2cccc(Cl)c2c1 + Cl (hydrogen chloride),chlorination of the aromatic ring,-29.4
C[Si](C)(CCl)c1cc(NO)c2ccccc2c1 + O[N+](=O)[O-] (nitric acid) → C[Si](C)(CCl)c1cc(NO)c2c([N+](=O)[O-])cccc2c1 + O (water),nitration of the aromatic ring with nitric acid,-24.9
CC1OC1c1ccc(N)cc1 + ClCl (chlorine) → CC1OC1c1ccc(N)c(Cl)c1 + Cl (hydrogen chloride),chlorination of the aromatic ring,-30.6
CC1OC1c1ccc(N)cc1 + ClCl (chlorine) → CC1OC1c1ccc(N)cc1Cl + Cl (hydrogen chloride),chlorination of the aromatic ring,-29.7
CC(=O)COCCN + [H][H] (hydrogen) → CC(O)COCCN,hydrogenation of the C=O bond,-16.8
CC(=O)COCCN + ClCl (chlorine) → NCCOCC(=O)CCl + Cl (hydrogen chloride),chlorination of a saturated carbon,-24.1
COc1ccc(N(C)C)nn1 + ClCl (chlorine) → COc1nnc(N(C)C)cc1Cl + Cl (hydrogen chloride),chlorination of the aromatic ring,-27.5
COc1ccc(N(C)C)nn1 + O[N+](=O)[O-] (nitric acid) → COc1nnc(N(C)C)cc1[N+](=O)[O-] + O (water),nitration of the aromatic ring with nitric acid,-22.5
NC(=O)C1CCC(c2ccccc2)C1 + ClCl (chlorine) → NC(=O)C1CCC(c2ccc(Cl)cc2)C1 + Cl (hydrogen chloride),chlorination of the aromatic ring,-29.9
NC(=O)C1CCC(c2ccccc2)C1 + O (water) → N (ammonia) + O=C(O)C1CCC(c2ccccc2)C1,hydrolysis of the C(=O)-N bond,0.9
COC(=O)C=CC=CN + Cl (hydrogen chloride) → COC(=O)C=CCC(N)Cl,addition of hydrogen chloride to the C=C bond,-8.5
COC(=O)C=CC=CN + BrBr (bromine) → COC(=O)C(Br)C(Br)C=CN,addition of bromine to the C=C bond,-17.0
O=Cn1ccc(=O)cc1 + NO (hydroxylamine) → O=c1ccn(C=NO)cc1 + O (water),oxime formation,-2.5
O=Cn1ccc(=O)cc1 + CO (methanol) → COC(O)n1ccc(=O)cc1,addition of methanol to the carbonyl group,-2.4
O=CCc1ccc(F)cc1 + CN (methylamine) → CN=CCc1ccc(F)cc1 + O (water),imine formation with methylamine,-5.5
O=CCc1ccc(F)cc1 + CO (methanol) → COC(O)Cc1ccc(F)cc1,addition of methanol to the carbonyl group,-13.7
C1NCC2CSCC2N1 + ClCl (chlorine) → ClC1NCC2CSCC2N1 + Cl (hydrogen chloride),chlorination of a saturated carbon,-38.2
C1NCC2CSCC2N1 + OO (hydrogen peroxide) → O=S1CC2CNCNC2C1 + O (water),oxidation of the sulfur atom with hydrogen peroxide,-51.1
CS(=O)(=O)C(=Cc1ccccc1)C1CC(Cl)(S(C)(=O)=O)S1 + O[N+](=O)[O-] (nitric acid) → CS(=O)(=O)C(=Cc1cccc([N+](=O)[O-])c1)C1CC(Cl)(S(C)(=O)=O)S1 + O (water),nitration of the aromatic ring with nitric acid,-27.1
CS(=O)(=O)C(=Cc1ccccc1)C1CC(Cl)(S(C)(=O)=O)S1 → CS(=O)(=O)C1=CC(C(=Cc2ccccc2)S(C)(=O)=O)S1 + Cl (hydrogen chloride),loss of hydrogen chloride,18.2